# Calculated enthalpies of isomers (gas phase, 298.15 K)

## C8H10O3 (±0.2 kcal/mol)

isomer: ΔH relative to the lowest isomer listed (kcal/mol)
CC#C/C=C(\O)COC(C)=O: 0.0
CC#C/C=C(/O)COC(C)=O: 0.0

## C7H11NO4 (±0.2 kcal/mol)

CN(C)CC(=O)/C=C(\O)C(=O)O: 0.0
CN(C)CC(=O)/C=C(/O)C(=O)O: 0.5

## C9H12F2S (±0.2 kcal/mol)

C=C[C@H](S/C=C/C1CC1)C(F)F: 0.0
C=C[C@H](S/C=C\C1CC1)C(F)F: 0.3

## C12H15NO2 (±0.7 kcal/mol)

NC(=O)c1ccc2c(c1)[C@H](CO)CCC2: 0.0
O=C(O)c1ccc2c(c1)CNCCCC2: 9.1
O=[N+]([O-])c1cccc2c1CCCCCC2: 82.5

## C13H15NO3 (±0.3 kcal/mol)

C=C[C@H](OC/C=C/C(=O)OC)c1ccncc1: 0.0
C=C[C@H](OC/C=C\C(=O)OC)c1ccncc1: 1.0

## C17H15N (±0.3 kcal/mol)

c1ccc([C@@H]2C=C[C@H](c3ccncc3)C=C2)cc1: 0.0
c1ccc([C@@H]2C=C[C@@H](c3ccncc3)C=C2)cc1: 0.1